## Calculated enthalpies of isomers (gas phase, 298.15 K)

### C14H19N3O4S (±1.3 kJ/mol)

isomer: enthalpy above the lowest of these (kJ/mol)
O=C(COc1nnon1)O[C@@H]1C[C@@H]2CCC[C@H]3SCCC[C@]213: 0.0
O=C(COc1nnon1)O[C@@H]1C[C@@H]2CCC[C@@H]3SCCC[C@@]231: 2.8
O=C(COc1nnon1)O[C@@H]1C[C@@H]2CCC[C@@H]3SCCC[C@]231: 31.1

### C9H13NO (±2 kJ/mol)

COc1ccc(C(C)C)nc1: 0.0
N#C[C@@]12CCOCC[C@@H]1CC2: 82.8
C#CCCNC(=O)CC(=C)C: 123.2
C#CCCN(C)C(=O)CC=C: 175.2
C#C[C@@H]1CC[C@H](N(C)C)C1=O: 191.3

### C14H18N4O3 (±1.3 kJ/mol)

N#Cc1nc(OC(=O)[C@@H]2C[C@@H]3CCCNCC[C@H]32)oc1N: 0.0
N#Cc1nc(OC(=O)[C@@H]2C[C@H]3CCCNCC[C@H]32)oc1N: 2.5
N#Cc1nc(OC(=O)[C@@H]2C[C@H]3CCCNCC[C@@H]32)oc1N: 7.6
N#Cc1nc(OC(=O)[C@@H]2C[C@@H]3CCCNCC[C@@H]32)oc1N: 9.9

### C13H14ClNO (±1.1 kJ/mol)

C=C[C@@H](N/C=C/[C@H]1CO1)c1ccc(Cl)cc1: 0.0
C=C[C@@H](N/C=C\[C@@H]1CO1)c1ccc(Cl)cc1: 1.2
C=C[C@@H](N/C=C\[C@H]1CO1)c1ccc(Cl)cc1: 2.7
C=C[C@@H](N/C=C/[C@@H]1CO1)c1ccc(Cl)cc1: 5.6

### C13H17NO3S (±1.2 kJ/mol)

O=S(=O)(c1ccccc1)[C@@]12CC[C@@H]1COCNC2: 0.0
O=S(=O)(c1ccccc1)[C@@]12CC[C@H]1COCNC2: 40.7

### C7H16N2O2S (±2 kJ/mol)

NC1(S(N)(=O)=O)CCCCCC1: 0.0
CC(C)[C@@H](N)C(=O)NC[S@](C)=O: 33.6
CS(=O)(=O)N1CCC(CN)CC1: 39.3
NS(=O)(=O)[C@@H]1CCCCCNC1: 57.5
C[C@@H]1CC[C@H](S(C)(=O)=O)N1CN: 60.1
CS(=O)(=O)C1CCN(CN)CC1: 63.7
CCN1CCN(S(C)(=O)=O)CC1: 76.8
CS(=O)(=O)C1CCNCNCC1: 99.2
CN(C)CS(=O)(=O)NCC1CC1: 184.5
CN(C)N1CC[C@@H](S(C)(=O)=O)C1: 193.9
CO[C@@]1(NO)C[C@H](SC)CCN1: 195.4
CO/C(C[S@@](C)=O)=N/CN(C)C: 199.8

### C8H10FNO (±0.9 kJ/mol)

N#CC[C@@H]1CC[C@@H](CF)C1=O: 0.0
N#CC[C@@H]1CC[C@H](CF)C1=O: 1.5

### C16H16FN3O3 (±1.4 kJ/mol)

O=C(Nc1cccc2ccccc12)[C@@H]1NCN(C(=O)O)C[C@H]1F: 0.0
O=C(Nc1cccc2ccccc12)[C@@H]1NCN(C(=O)O)C[C@@H]1F: 6.0